# Torsional profiles of O=C1CCC[C@@H]1CF, computed (isolated molecules, the rest relaxed at each angle, atoms numbered as in the SMILES, hydrogens last, machine-learned potential, ±0.1 kcal/mol)

C5-C6-C7-F8 angle (degrees): relative energy (kcal/mol)
- -150: 6.2
- -120: 7.1
- -90: 3.2
- -60: 0.0
- -30: 1.3
- 0: 3.4
- 30: 2.2
- 60: 0.2
- 90: 1.2
- 120: 3.1
- 150: 2.8
- 180: 3.4